Electron affinities of radicals, calculated (isolated molecules, 298.15 K, ±0.02 eV)

radical: anion | electron affinity (eV)
[NH]CCC(=O)C=CCBr: [NH-]CCC(=O)C=CCBr | 1.423
NC[CH]C(=O)C=CCBr: NC[CH-]C(=O)C=CCBr | 2.440